Distorted molecules: calculated positions (Å) and forces (eV/Å, ±0.009); atoms in the order of the SMILES, hydrogens last

## CP(C)CO[SiH2]C1CCC1

Energy above the relaxed shape: 2.629 eV

{"atoms": ["C", "P", "C", "C", "O", "Si", "C", "C", "C", "C", "H", "H", "H", "H", "H", "H", "H", "H", "H", "H", "H", "H", "H", "H", "H", "H", "H"],
 "positions": [[-0.492, 0.48, -3.336], [-1.804, -0.623, -2.904], [-0.989, -2.258, -2.694], [-2.021, -0.198, -0.957], [-0.918, -0.387, -0.34], [-0.838, 0.138, 1.303], [1.006, -0.138, 1.872], [1.264, 0.415, 3.222], [1.76, 1.659, 2.503], [2.022, 0.778, 1.284], [-0.053, 0.209, -4.295], [0.335, 0.254, -2.541], [-0.658, 1.498, -3.213], [-1.751, -2.957, -2.292], [-0.234, -2.111, -1.935], [-0.703, -2.584, -3.64], [-2.391, 0.815, -1.052], [-2.882, -0.989, -0.694], [-1.617, -0.898, 2.041], [-1.318, 1.399, 1.461], [1.243, -1.378, 1.867], [2.003, -0.251, 3.664], [0.4, 0.544, 3.978], [2.705, 2.12, 2.892], [0.823, 2.385, 2.5], [3.034, 0.418, 1.226], [1.75, 1.35, 0.397]],
 "forces": [[3.578, -2.12, 1.789], [-2.722, -0.385, 1.22], [-1.489, 0.925, 1.804], [-5.32, -2.016, -5.163], [4.568, 0.512, 4.647], [2.538, -4.596, -1.17], [-2.244, -5.074, -1.409], [-1.29, -0.035, 2.681], [0.556, 1.888, 1.867], [-0.694, 2.087, -1.102], [-0.15, 0.298, -0.079], [-0.909, 0.412, -1.327], [-0.782, 1.734, -0.232], [0.383, 0.438, -0.282], [0.681, -0.402, -0.158], [1.016, -0.729, -1.374], [-0.39, 0.412, 0.6], [1.388, 1.829, -0.189], [-0.12, 0.467, 0.046], [-0.954, 2.556, 0.202], [-0.866, 3.182, -0.521], [0.35, 0.602, 0.431], [1.243, -0.251, -1.101], [-1.217, 0.196, -0.07], [2.296, -1.137, -0.634], [0.299, -0.163, 0.101], [0.254, -0.63, -0.578]]}

Bond to hydrogen, length, relaxed length, force on H away from its neighbour:
C1–H11 1.089 1.089 -0.065
C1–H12 1.169 1.089 -1.625
C1–H13 1.039 1.090 1.797
C3–H14 1.109 1.089 -0.641
C3–H15 1.081 1.090 0.310
C3–H16 1.041 1.089 1.757
C4–H17 1.083 1.095 0.466
C4–H18 1.198 1.095 -2.246
Si6–H19 1.492 1.482 -0.239
Si6–H20 1.358 1.485 2.733
C7–H21 1.262 1.091 -3.286
C8–H22 1.089 1.089 0.044
C8–H23 1.155 1.092 -1.678
C9–H24 1.121 1.086 -0.970
C9–H25 1.185 1.089 -2.510
C10–H26 1.076 1.089 0.330
C10–H27 1.090 1.088 0.076

## COC(=O)/C(C)=C\CC(C)=O

Energy above the relaxed shape: 1.348 eV

{"atoms": ["C", "O", "C", "O", "C", "C", "C", "C", "C", "C", "O", "H", "H", "H", "H", "H", "H", "H", "H", "H", "H", "H", "H"],
 "positions": [[-0.1, 3.689, 1.175], [-0.847, 2.47, 1.166], [-0.23, 1.446, 0.549], [1.082, 1.579, -0.058], [-1.055, 0.213, 0.584], [-2.393, 0.276, 1.262], [-0.602, -0.919, 0.024], [0.696, -1.127, -0.686], [0.878, -2.544, -1.19], [2.162, -2.81, -1.932], [0.052, -3.413, -1.012], [-0.724, 4.409, 1.692], [0.842, 3.551, 1.698], [0.105, 4.016, 0.159], [-3.031, 1.027, 0.799], [-2.289, 0.552, 2.311], [-2.886, -0.691, 1.201], [-1.234, -1.797, 0.078], [1.546, -0.877, -0.046], [0.802, -0.443, -1.531], [2.231, -2.153, -2.8], [2.199, -3.847, -2.249], [3.014, -2.584, -1.291]],
 "forces": [[0.121, 0.333, 0.036], [1.089, -0.877, -0.811], [5.73, 0.866, -2.552], [-7.639, -0.581, 3.589], [0.664, 0.456, -0.183], [0.015, 0.147, 0.038], [0.188, -0.174, -0.153], [-0.057, -0.071, -0.002], [-0.032, -0.021, 0.011], [-0.016, 0.02, 0.0], [-0.007, -0.015, -0.003], [-0.026, -0.025, 0.006], [-0.02, -0.054, -0.026], [-0.014, -0.071, 0.012], [-0.004, -0.02, 0.003], [-0.003, -0.014, -0.013], [0.032, 0.006, -0.012], [-0.014, -0.012, -0.001], [-0.015, 0.061, 0.004], [0.004, 0.048, 0.045], [0.002, -0.005, 0.01], [-0.001, -0.004, 0.0], [0.006, 0.005, 0.002]]}

Bond to hydrogen, length, relaxed length, force on H away from its neighbour:
C1–H12 1.084 1.084 0.001
C1–H13 1.086 1.086 -0.023
C1–H14 1.087 1.087 -0.035
C6–H15 1.089 1.089 -0.013
C6–H16 1.090 1.090 -0.016
C6–H17 1.087 1.087 -0.019
C7–H18 1.083 1.083 0.018
C8–H19 1.093 1.093 0.005
C8–H20 1.092 1.092 -0.004
C10–H21 1.091 1.091 -0.011
C10–H22 1.085 1.085 0.004
C10–H23 1.090 1.090 0.007